Calculated effects of one substituent (isolated molecules, 298.15 K, machine-learned potential, ±2 kJ/mol)

Addition of bromine to the C=C bond with BrBr:

{"substituent": "hydroxymethyl", "molecule": "OCC1CC=CCC1", "product": "OCC1CCC(Br)C(Br)C1", "reaction_enthalpy_kj_per_mol": -131}
{"substituent": "tert-butyl", "molecule": "CC(C)(C)C1CC=CCC1", "product": "CC(C)(C)C1CCC(Br)C(Br)C1", "reaction_enthalpy_kj_per_mol": -131}
{"substituent": "dimethylamino", "molecule": "CN(C)C1CC=CCC1", "product": "CN(C)C1CCC(Br)C(Br)C1", "reaction_enthalpy_kj_per_mol": -130}
{"substituent": "propargyl", "molecule": "C#CCC1CC=CCC1", "product": "C#CCC1CCC(Br)C(Br)C1", "reaction_enthalpy_kj_per_mol": -130}
{"substituent": "propynyl", "molecule": "CC#CC1CC=CCC1", "product": "CC#CC1CCC(Br)C(Br)C1", "reaction_enthalpy_kj_per_mol": -130}
{"substituent": "mercapto", "molecule": "SC1CC=CCC1", "product": "SC1CCC(Br)C(Br)C1", "reaction_enthalpy_kj_per_mol": -129}
{"substituent": "phenoxy", "molecule": "C1=CCC(Oc2ccccc2)CC1", "product": "BrC1CCC(Oc2ccccc2)CC1Br", "reaction_enthalpy_kj_per_mol": -129}
{"substituent": "formyl", "molecule": "O=CC1CC=CCC1", "product": "O=CC1CCC(Br)C(Br)C1", "reaction_enthalpy_kj_per_mol": -129}
{"substituent": "hydroxy", "molecule": "OC1CC=CCC1", "product": "OC1CCC(Br)C(Br)C1", "reaction_enthalpy_kj_per_mol": -128}
{"substituent": "acetamido", "molecule": "CC(=O)NC1CC=CCC1", "product": "CC(=O)NC1CCC(Br)C(Br)C1", "reaction_enthalpy_kj_per_mol": -127}
{"substituent": "bromo", "molecule": "BrC1CC=CCC1", "product": "BrC1CCC(Br)C(Br)C1", "reaction_enthalpy_kj_per_mol": -127}
{"substituent": "benzyl", "molecule": "C1=CCC(Cc2ccccc2)CC1", "product": "BrC1CCC(Cc2ccccc2)CC1Br", "reaction_enthalpy_kj_per_mol": -126}
{"substituent": "silyl", "molecule": "[SiH3]C1CC=CCC1", "product": "[SiH3]C1CCC(Br)C(Br)C1", "reaction_enthalpy_kj_per_mol": -125}
{"substituent": "4-methoxyphenyl", "molecule": "COc1ccc(C2CC=CCC2)cc1", "product": "COc1ccc(C2CCC(Br)C(Br)C2)cc1", "reaction_enthalpy_kj_per_mol": -125}
{"substituent": "4-aminophenyl", "molecule": "Nc1ccc(C2CC=CCC2)cc1", "product": "Nc1ccc(C2CCC(Br)C(Br)C2)cc1", "reaction_enthalpy_kj_per_mol": -124}
{"substituent": "phenyl", "molecule": "C1=CCC(c2ccccc2)CC1", "product": "BrC1CCC(c2ccccc2)CC1Br", "reaction_enthalpy_kj_per_mol": -124}
{"substituent": "acetyl", "molecule": "CC(=O)C1CC=CCC1", "product": "CC(=O)C1CCC(Br)C(Br)C1", "reaction_enthalpy_kj_per_mol": -124}
{"substituent": "fluoro", "molecule": "FC1CC=CCC1", "product": "FC1CCC(Br)C(Br)C1", "reaction_enthalpy_kj_per_mol": -123}
{"substituent": "cyano", "molecule": "N#CC1CC=CCC1", "product": "N#CC1CCC(Br)C(Br)C1", "reaction_enthalpy_kj_per_mol": -120}
{"substituent": "trifluoromethyl", "molecule": "FC(F)(F)C1CC=CCC1", "product": "FC(F)(F)C1CCC(Br)C(Br)C1", "reaction_enthalpy_kj_per_mol": -119}

Bond dissociation enthalpy:

{"substituent": "vinyl", "molecule": "C=CCC(C)COC(C)=O", "product": "[CH2]C=C + C[CH]COC(C)=O", "bond_dissociation_enthalpy_kj_per_mol": 311}
{"substituent": "ethynyl", "molecule": "C#CCC(C)COC(C)=O", "product": "C#C[CH2] + C[CH]COC(C)=O", "bond_dissociation_enthalpy_kj_per_mol": 329}
{"substituent": "dimethylamino", "molecule": "CC(=O)OCC(C)CN(C)C", "product": "C[CH]COC(C)=O + [CH2]N(C)C", "bond_dissociation_enthalpy_kj_per_mol": 340}
{"substituent": "formyl", "molecule": "CC(=O)OCC(C)CC=O", "product": "C[CH]COC(C)=O + [CH2]C=O", "bond_dissociation_enthalpy_kj_per_mol": 344}
{"substituent": "amino", "molecule": "CC(=O)OCC(C)CN", "product": "C[CH]COC(C)=O + [CH2]N", "bond_dissociation_enthalpy_kj_per_mol": 347}
{"substituent": "mercapto", "molecule": "CC(=O)OCC(C)CS", "product": "C[CH]COC(C)=O + [CH2]S", "bond_dissociation_enthalpy_kj_per_mol": 348}
{"substituent": "cyano", "molecule": "CC(=O)OCC(C)CC#N", "product": "C[CH]COC(C)=O + [CH2]C#N", "bond_dissociation_enthalpy_kj_per_mol": 348}
{"substituent": "acetamido", "molecule": "CC(=O)NCC(C)COC(C)=O", "product": "[CH2]NC(C)=O + C[CH]COC(C)=O", "bond_dissociation_enthalpy_kj_per_mol": 350}
{"substituent": "acetyl", "molecule": "CC(=O)CC(C)COC(C)=O", "product": "[CH2]C(C)=O + C[CH]COC(C)=O", "bond_dissociation_enthalpy_kj_per_mol": 353}
{"substituent": "carboxy", "molecule": "CC(=O)OCC(C)CC(=O)O", "product": "C[CH]COC(C)=O + [CH2]C(=O)O", "bond_dissociation_enthalpy_kj_per_mol": 358}
{"substituent": "methoxycarbonyl", "molecule": "COC(=O)CC(C)COC(C)=O", "product": "[CH2]C(=O)OC + C[CH]COC(C)=O", "bond_dissociation_enthalpy_kj_per_mol": 361}
{"substituent": "methyl", "molecule": "CCC(C)COC(C)=O", "product": "[CH2]C + C[CH]COC(C)=O", "bond_dissociation_enthalpy_kj_per_mol": 367}
{"substituent": "carbamoyl", "molecule": "CC(=O)OCC(C)CC(N)=O", "product": "C[CH]COC(C)=O + [CH2]C(N)=O", "bond_dissociation_enthalpy_kj_per_mol": 367}
{"substituent": "ethyl", "molecule": "CCCC(C)COC(C)=O", "product": "[CH2]CC + C[CH]COC(C)=O", "bond_dissociation_enthalpy_kj_per_mol": 367}
{"substituent": "isopropyl", "molecule": "CC(=O)OCC(C)CC(C)C", "product": "C[CH]COC(C)=O + [CH2]C(C)C", "bond_dissociation_enthalpy_kj_per_mol": 369}
{"substituent": "hydroxy", "molecule": "CC(=O)OCC(C)CO", "product": "C[CH]COC(C)=O + [CH2]O", "bond_dissociation_enthalpy_kj_per_mol": 372}
{"substituent": "benzyl", "molecule": "CC(=O)OCC(C)CCc1ccccc1", "product": "C[CH]COC(C)=O + [CH2]Cc1ccccc1", "bond_dissociation_enthalpy_kj_per_mol": 373}
{"substituent": "H", "molecule": "CC(=O)OCC(C)C", "product": "C[CH]COC(C)=O + [CH3]", "bond_dissociation_enthalpy_kj_per_mol": 373}
{"substituent": "acetoxy", "molecule": "CC(=O)OCC(C)COC(C)=O", "product": "[CH2]OC(C)=O + C[CH]COC(C)=O", "bond_dissociation_enthalpy_kj_per_mol": 378}
{"substituent": "methylsulfonyl", "molecule": "CC(=O)OCC(C)CS(C)(=O)=O", "product": "C[CH]COC(C)=O + [CH2]S(C)(=O)=O", "bond_dissociation_enthalpy_kj_per_mol": 386}

{"substituent": "carboxy", "molecule": "NCc1cccc(C(=O)NCC(=O)O)c1", "product": "NCc1[c]ccc(C(=O)NCC(=O)O)c1 + [H]", "bond_dissociation_enthalpy_kj_per_mol": 469}
{"substituent": "amino", "molecule": "NCNC(=O)c1cccc(CN)c1", "product": "NCNC(=O)c1cc[c]c(CN)c1 + [H]", "bond_dissociation_enthalpy_kj_per_mol": 470}
{"substituent": "methoxy", "molecule": "COCNC(=O)c1cccc(CN)c1", "product": "COCNC(=O)c1cc[c]c(CN)c1 + [H]", "bond_dissociation_enthalpy_kj_per_mol": 470}
{"substituent": "isopropyl", "molecule": "CC(C)CNC(=O)c1cccc(CN)c1", "product": "CC(C)CNC(=O)c1cc[c]c(CN)c1 + [H]", "bond_dissociation_enthalpy_kj_per_mol": 471}
{"substituent": "acetoxy", "molecule": "CC(=O)OCNC(=O)c1cccc(CN)c1", "product": "CC(=O)OCNC(=O)c1cc[c]c(CN)c1 + [H]", "bond_dissociation_enthalpy_kj_per_mol": 471}
{"substituent": "hydroxy", "molecule": "NCc1cccc(C(=O)NCO)c1", "product": "NCc1[c]ccc(C(=O)NCO)c1 + [H]", "bond_dissociation_enthalpy_kj_per_mol": 471}
{"substituent": "methylthio", "molecule": "CSCNC(=O)c1cccc(CN)c1", "product": "CSCNC(=O)c1cc[c]c(CN)c1 + [H]", "bond_dissociation_enthalpy_kj_per_mol": 472}
{"substituent": "dimethylamino", "molecule": "CN(C)CNC(=O)c1cccc(CN)c1", "product": "CN(C)CNC(=O)c1cc[c]c(CN)c1 + [H]", "bond_dissociation_enthalpy_kj_per_mol": 472}
{"substituent": "methoxycarbonyl", "molecule": "COC(=O)CNC(=O)c1cccc(CN)c1", "product": "COC(=O)CNC(=O)c1cc[c]c(CN)c1 + [H]", "bond_dissociation_enthalpy_kj_per_mol": 472}
{"substituent": "phenyl", "molecule": "NCc1cccc(C(=O)NCc2ccccc2)c1", "product": "NCc1[c]ccc(C(=O)NCc2ccccc2)c1 + [H]", "bond_dissociation_enthalpy_kj_per_mol": 472}
{"substituent": "mercapto", "molecule": "NCc1cccc(C(=O)NCS)c1", "product": "NCc1[c]ccc(C(=O)NCS)c1 + [H]", "bond_dissociation_enthalpy_kj_per_mol": 472}
{"substituent": "methyl", "molecule": "CCNC(=O)c1cccc(CN)c1", "product": "CCNC(=O)c1cc[c]c(CN)c1 + [H]", "bond_dissociation_enthalpy_kj_per_mol": 472}
{"substituent": "ethynyl", "molecule": "C#CCNC(=O)c1cccc(CN)c1", "product": "C#CCNC(=O)c1cc[c]c(CN)c1 + [H]", "bond_dissociation_enthalpy_kj_per_mol": 472}
{"substituent": "trifluoromethyl", "molecule": "NCc1cccc(C(=O)NCC(F)(F)F)c1", "product": "NCc1[c]ccc(C(=O)NCC(F)(F)F)c1 + [H]", "bond_dissociation_enthalpy_kj_per_mol": 472}
{"substituent": "fluoro", "molecule": "NCc1cccc(C(=O)NCF)c1", "product": "NCc1[c]ccc(C(=O)NCF)c1 + [H]", "bond_dissociation_enthalpy_kj_per_mol": 472}
{"substituent": "methylsulfonyl", "molecule": "CS(=O)(=O)CNC(=O)c1cccc(CN)c1", "product": "CS(=O)(=O)CNC(=O)c1cc[c]c(CN)c1 + [H]", "bond_dissociation_enthalpy_kj_per_mol": 472}
{"substituent": "chloro", "molecule": "NCc1cccc(C(=O)NCCl)c1", "product": "NCc1[c]ccc(C(=O)NCCl)c1 + [H]", "bond_dissociation_enthalpy_kj_per_mol": 472}
{"substituent": "cyano", "molecule": "N#CCNC(=O)c1cccc(CN)c1", "product": "N#CCNC(=O)c1cc[c]c(CN)c1 + [H]", "bond_dissociation_enthalpy_kj_per_mol": 472}
{"substituent": "bromo", "molecule": "NCc1cccc(C(=O)NCBr)c1", "product": "NCc1[c]ccc(C(=O)NCBr)c1 + [H]", "bond_dissociation_enthalpy_kj_per_mol": 472}
{"substituent": "acetyl", "molecule": "CC(=O)CNC(=O)c1cccc(CN)c1", "product": "CC(=O)CNC(=O)c1cc[c]c(CN)c1 + [H]", "bond_dissociation_enthalpy_kj_per_mol": 472}